Reaction enthalpies from bond strengths, calculated (isolated molecules, 298.15 K, bond dissociation enthalpies in kJ/mol, ±3 kJ/mol):

C=Cc1cc(Cl)ncn1 + methane, C -> chloromethane, CCl + C=Cc1ccncn1
Broken: Cl-C in C=Cc1cc(Cl)ncn1 386.8, C-H in methane, C 438.0
Formed: Cl-C in chloromethane, CCl 349.7, C-H in C=Cc1ccncn1 446.8
ΔH = 824.8 - 796.5 = 28.3 kJ/mol

C=Cc1cc(OC(=O)c2ccncn2)oc1C#N + chlorine, ClCl -> hydrogen chloride, Cl + C=Cc1c(C#N)oc(OC(=O)c2ccncn2)c1Cl
Broken: H-C in C=Cc1cc(OC(=O)c2ccncn2)oc1C#N 507.2, Cl-Cl in chlorine, ClCl 242.0
Formed: H-Cl in hydrogen chloride, Cl 431.1, C-Cl in C=Cc1c(C#N)oc(OC(=O)c2ccncn2)c1Cl 413.5
ΔH = 749.2 - 844.6 = -95.4 kJ/mol

C=Cc1cc(OC)ccc1[Si](C)(CC)COC + ammonia, N -> methylamine, CN + C=Cc1cc(OC)ccc1[Si](C)(C)COC
Broken: C-C in C=Cc1cc(OC)ccc1[Si](C)(CC)COC 359.3, N-H in ammonia, N 448.6
Formed: C-N in methylamine, CN 352.4, C-H in C=Cc1cc(OC)ccc1[Si](C)(C)COC 421.4
ΔH = 807.9 - 773.8 = 34.1 kJ/mol